Bond lengths and angles of C/C=N/CC(C)C (calculated, gas phase, atoms numbered as in the SMILES, hydrogens last):

| bond | length (Å) |
| --- | --- |
| C1-C2 | 1.492 |
| C2=N3 | 1.268 |
| N3-C4 | 1.451 |
| C4-C5 | 1.526 |
| C5-C6 | 1.523 |
| C5-C7 | 1.522 |
| C1-H8 | 1.090 |
| C1-H9 | 1.091 |
| C1-H10 | 1.086 |
| C2-H11 | 1.098 |
| C4-H12 | 1.101 |
| C4-H13 | 1.092 |
| C5-H14 | 1.093 |
| C6-H15 | 1.090 |
| C6-H16 | 1.090 |
| C6-H17 | 1.092 |
| C7-H18 | 1.093 |
| C7-H19 | 1.090 |
| C7-H20 | 1.089 |

| angle | value (degrees) |
| --- | --- |
| C1-C2-N3 | 122.1 |
| C2-N3-C4 | 117.3 |
| N3-C4-C5 | 111.4 |
| C4-C5-C6 | 109.7 |
| C4-C5-C7 | 111.1 |
| C6-C5-C7 | 111.0 |